# Deprotonation enthalpies of O=C1CC(O)CCN1Cc1ccccc1, calculated (isolated molecules, 298.15 K, ±0.03 eV)

{"ion_formed": "O=C1CC([O-])CCN1Cc1ccccc1", "atom": "O", "deprotonation_enthalpy_ev": 15.612}
{"ion_formed": "O=C1[CH-]C(O)CCN1Cc1ccccc1", "atom": "C", "deprotonation_enthalpy_ev": 15.659}